Reaction thermochemistry (computed, isolated molecules, 298.15 K, from a machine-learned potential, ±0.5 kcal/mol)

reaction	type	heat of reaction (kcal/mol)
SC1CCN1 + ClCl ⇌ SC1NCC1Cl + Cl	chlorination of a saturated carbon	-30.0
SC1CCN1 + ClCl ⇌ SC1CC(Cl)N1 + Cl	chlorination of a saturated carbon	-34.4
[SiH3]C1CCN1 + ClCl ⇌ [SiH3]C1CC(Cl)N1 + Cl	chlorination of a saturated carbon	-34.0
[SiH3]C1CCN1 + ClCl ⇌ [SiH3]C1NCC1Cl + Cl	chlorination of a saturated carbon	-30.8